# Tautomers, calculated (isolated molecules, 298.15 K, ±0.02 eV)

| tautomer A | tautomer B | ΔH (A to B) (eV) | ΔG (A to B) (eV) |
| --- | --- | --- | --- |
| CC(C)N1CCC(C=O)CC1 | CC(C)N1CCC(=CO)CC1 | 0.340 | 0.346 |
| NC(CO)C(=O)NCC1CC1 | NC(CO)C(O)=NCC1CC1 | 0.568 | 0.577 |
| NC(CO)C(=O)NCC1CC1 | N=C(CO)C(O)NCC1CC1 | 1.029 | 1.025 |
| NC(CO)C(=O)NCC1CC1 | NC(CO)=C(O)NCC1CC1 | 1.175 | 1.154 |
| NC(CO)C(=O)NCC1CC1 | NC(=CO)C(O)NCC1CC1 | 1.078 | 1.085 |
| C#Cc1cccc(CCC(=O)OC)c1 | C#Cc1cccc(CC=C(O)OC)c1 | 1.110 | 1.102 |